Calculated geometry (isolated molecules, Å, at the energy minimum)

44
C18H23N3
C -2.9355 0.0860 1.7743
H -2.5319 1.5440 0.2126
H 1.2485 0.6466 -0.8944
C 1.0650 1.7089 1.8673
H -2.8777 -1.9786 1.1872
H 0.9651 -3.2274 -0.6922
H 3.0933 -2.9180 -1.8996
C -2.7864 -1.0002 0.7053
H -1.9653 3.2034 1.7902
H 3.9173 2.4029 2.0384
H -1.0618 -0.6542 2.6900
N -0.1345 1.4173 1.5541
C 1.0045 -2.5753 -1.5558
C 1.1166 -0.8981 -3.7632
C 2.2650 -1.5601 -3.3416
H 1.1517 -0.2461 -4.6250
C 2.1145 1.0497 -0.3978
H -0.7090 1.9275 3.5222
C -1.7884 0.1476 2.8103
H 3.1961 -1.4281 -3.8755
C 2.1602 1.5897 0.9230
C 2.2054 -2.3999 -2.2345
H 1.3232 2.0493 2.8794
C -1.4314 -2.0354 -1.1827
C -0.1547 -1.9185 -1.9685
H -0.9727 -0.5602 -3.4114
H -2.1872 0.0980 3.8220
H -4.0255 1.8707 1.1049
H 3.7746 0.8056 -1.8567
N -2.2735 2.3232 2.1824
H -1.5022 -3.0270 -0.7295
C -1.1413 1.5175 2.6009
C 3.3833 1.1161 -0.9048
H -2.2877 -1.9261 -1.8525
H -3.6324 -0.9226 0.0142
C -0.0813 -1.0781 -3.0798
C -1.4907 -0.9628 -0.0946
C 3.4664 1.9620 1.1667
H -0.6308 -1.0851 0.5660
N 4.1969 1.6743 0.0524
H -3.8665 -0.1109 2.3069
C -3.0009 1.5132 1.1999
H -1.3572 0.0150 -0.5583
H 5.1786 1.8440 -0.0520
SMILES: C(=N\[C@@H]1C[C@H](CCCc2ccccc2)CN1)/c1cc[nH]c1

39
C16H15N5O3
N -0.0489 1.0201 1.2109
H -0.7292 3.3238 0.0023
N -2.6660 6.4813 -1.3103
H -2.2138 1.5598 -0.0433
C 0.0628 4.2644 -1.7640
C 0.2911 0.7614 -0.1822
C 0.5073 -3.4761 0.7853
C 1.1104 -1.9605 2.9703
C 0.2190 -4.3399 -0.3000
H -0.4628 -1.7216 -0.0279
H 1.3405 -1.3672 3.8496
H 1.6660 -7.1751 0.8533
H 0.8769 4.7658 -1.2390
O -2.5793 6.4494 -2.6960
C 1.6342 -5.3290 1.9094
H -0.1670 0.3541 3.0951
H 1.0378 -0.0293 -0.2742
C -0.3431 3.0313 -0.9798
C -1.8455 1.2715 -1.0328
O -1.3860 2.3998 -1.7166
C 0.1076 -2.1221 0.7996
H 0.4124 -6.3029 -1.0998
C 0.0413 0.0735 2.0628
H 1.2327 1.8249 -1.7841
H -0.3280 -3.9489 -1.1477
N -1.7667 5.7409 -0.8467
C 1.3464 -6.1428 0.8440
C -1.0729 5.2069 -1.9190
N 1.5104 -3.2069 2.9918
O -0.8411 0.2891 -0.8998
H 2.1752 -5.6873 2.7731
C 0.8041 2.0521 -0.8066
C 1.2187 -3.9775 1.9029
C 0.4190 -1.3434 1.8909
H 1.5789 2.4771 -0.1681
H 0.4131 3.9756 -2.7534
C 0.6318 -5.6461 -0.2703
N -1.5562 5.6279 -3.0470
H -2.6311 0.8261 -1.6327
SMILES: C(=N/[C@@H]1C[C@@H](Cc2nnon2)OCO1)/c1cnc2ccccc2c1

39
C16H15N5O3
N -1.6594 1.1128 -1.2517
O -2.4314 -0.9009 -0.4296
H -3.0688 -2.6956 0.2097
C -0.6243 -3.2355 -3.3595
H 2.1546 4.4690 2.3327
C -1.3369 2.0067 -0.4009
N 0.7011 -2.3722 -5.2651
H -0.4524 -0.3592 -0.3056
H 2.6744 2.2280 5.9501
C -0.9499 0.8299 1.8294
C -1.2990 -0.2648 -1.0037
H -1.7641 -0.7646 -3.0194
C 0.5791 1.6068 3.3507
N -0.3677 0.6905 2.9960
C 2.5180 3.4539 4.1776
C -2.1768 -2.2663 -0.2322
N 1.8869 -3.0431 -3.5209
C 0.2573 2.8268 1.2870
N 2.7238 -2.6418 -4.3639
C 1.2284 1.4499 4.5974
H -1.7185 0.1098 1.5787
O -1.9379 -2.9466 -1.4319
H -1.5767 3.0308 -0.6840
H 0.0915 -2.6085 -1.4327
C 0.6265 -2.8818 -4.0731
H -1.3099 -2.3847 0.4345
C 1.9009 3.6299 2.9671
C 0.9206 2.7073 2.5263
C -0.9493 -0.9421 -2.3169
O 2.0304 -2.2082 -5.4867
H 3.2685 4.1561 4.5106
C -0.7809 -2.4338 -2.0773
C 2.1786 2.3532 4.9981
H 0.9503 0.6037 5.2086
C -0.6591 1.8756 0.9088
H -0.6068 -4.2952 -3.1056
H 0.4876 3.6612 0.6343
H -0.0351 -0.5052 -2.7226
H -1.4737 -3.0517 -4.0141
SMILES: C(=N/[C@@H]1C[C@H](Cc2nnon2)OCO1)/c1cnc2ccccc2c1

35
C12H20N2S
N -1.2423 1.6723 2.0977
H -2.4497 0.0849 1.8440
H 2.8788 -0.6081 -0.1976
N -1.6891 0.5020 0.0000
S 0.6649 0.6961 -1.3922
C 2.0812 -1.3508 -0.2458
C 0.7267 -0.6493 -0.1636
C -1.0267 1.3242 -0.9657
H 0.4691 2.2134 0.8908
H 1.1902 -3.8686 -2.4404
C -0.2551 -2.5337 -1.5562
C -1.7910 -0.8881 -0.4058
C 2.2265 -2.2306 -1.4821
H -2.1601 -0.9008 -1.4340
C 1.0918 -3.2456 -1.5506
H -1.6026 1.3018 -1.8904
H -1.5924 4.2932 1.8692
H -0.4285 -2.2635 0.5598
C -0.4365 -1.6336 -0.3376
H -0.3288 -1.9154 -2.4556
H 0.6462 -0.1756 0.8157
H 2.1741 -1.9782 0.6460
H 3.1922 -2.7369 -1.4569
C 0.3226 3.5091 2.6642
H -2.5360 -1.3816 0.2175
H 1.3721 3.7547 2.6094
C -1.7662 0.7777 1.3564
C -0.5830 4.0378 1.5858
H -1.0746 -3.2552 -1.5952
H -0.9593 2.3453 -0.6097
H 2.2122 -1.6100 -2.3814
C -0.2329 2.5723 1.6354
H 1.1501 -3.9134 -0.6855
H -0.0929 3.4165 3.6555
H -0.1510 4.6378 0.7986
SMILES: C(=N/C1CC1)/N1CS[C@@H]2CCCC[C@@H]2C1

35
C12H20N2S
H 2.5636 -0.8029 -1.5426
H 3.6984 1.8376 1.4051
H -4.9430 -1.5292 -1.7078
C 3.5731 -0.2817 1.7386
N -0.5159 -0.0038 -0.6737
C 2.9932 1.1247 1.8448
H 4.4317 -0.0608 -0.2189
S 1.2434 -1.8801 0.1161
H 2.8723 1.4046 2.8918
H 1.2773 2.2508 1.1634
H -1.9773 1.4486 -0.5753
H -6.0265 -0.0624 -1.5828
C -4.1070 0.0831 -0.4702
H -4.7353 -1.6153 0.7778
H 0.0801 1.9514 -0.9789
C -0.1806 -1.3881 -0.8792
C 2.3873 -0.5961 -0.4830
H 0.0417 -1.5757 -1.9359
H 4.0851 -1.7304 0.2087
H 0.6795 0.8090 -2.1879
H 2.5065 1.4904 -0.8269
C -5.0994 -0.6982 0.3422
H -4.1805 1.1670 -0.4248
C -5.2254 -0.6462 -1.1562
H -1.0254 -2.0016 -0.5812
H 4.5513 -0.3245 2.2193
C 1.7923 0.8109 -0.3444
C 0.4820 0.9466 -1.1150
C 3.7053 -0.7099 0.2799
H 2.9245 -0.9820 2.2690
C -1.8349 0.3650 -0.6251
H 0.9195 0.5863 1.6041
H -5.8137 -0.1481 0.9354
N -2.7994 -0.4658 -0.6031
C 1.6565 1.2270 1.1168
SMILES: C(=N\C1CC1)/N1CS[C@@H]2CCCC[C@@H]2C1